# Enthalpies of homolysis of O=C(CC(F)(F)F)Nc1cccc(Cl)c1, calculated (gas phase, 298.15 K, from a machine-learned potential, ±3 kJ/mol)

bond	radicals formed	enthalpy of homolysis (kJ/mol)
C-N	O=[C]CC(F)(F)F + [NH]c1cccc(Cl)c1	355.0
C-C	O=[C]Nc1cccc(Cl)c1 + [CH2]C(F)(F)F	366.3
C-C	[CH2]C(=O)Nc1cccc(Cl)c1 + F[C](F)F	393.6
C-Cl	O=C(CC(F)(F)F)Nc1c[c]ccc1 + chlorine atom, [Cl]	404.2
C-H	O=C([CH]C(F)(F)F)Nc1cccc(Cl)c1 + hydrogen atom, [H]	417.8
N-H	O=C(CC(F)(F)F)[N]c1cccc(Cl)c1 + hydrogen atom, [H]	418.7
C-N	[NH]C(=O)CC(F)(F)F + Clc1c[c]ccc1	465.3
C-H	O=C(CC(F)(F)F)Nc1c[c]cc(Cl)c1 + hydrogen atom, [H]	472.7
C-H	O=C(CC(F)(F)F)Nc1[c]ccc(Cl)c1 + hydrogen atom, [H]	476.8
C-H	O=C(CC(F)(F)F)Nc1[c]c(Cl)ccc1 + hydrogen atom, [H]	480.6
C-H	O=C(CC(F)(F)F)Nc1cc[c]c(Cl)c1 + hydrogen atom, [H]	482.4
C-F	O=C(C[C](F)F)Nc1cccc(Cl)c1 + fluorine atom, [F]	528.5